Distorted molecules: calculated forces (meV/Å, ±9) and positions (Å); atoms in the order of the SMILES, hydrogens last

C#CCC[C@@H](CO)c1ccncc1:

Energy above the relaxed shape: 3004 meV

atom Fx Fy Fz x y z
C1 26 -8 -12 -3.214 -0.691 1.808
C2 -2 2 -6 -2.181 -1.224 1.488
C3 -2 5 6 -0.909 -1.837 1.108
C4 -7 21 23 0.294 -0.974 1.495
C5 167 -86 61 0.278 0.411 0.847
C6 15 13 28 1.474 1.228 1.328
O7 -24 -2 19 1.468 2.554 0.836
C8 323 -69 1737 0.259 0.324 -0.659
C9 1299 -217 7419 -0.808 0.822 -1.399
C10 -11862 5475 -8990 -0.535 0.610 -2.610
N11 5181 -2713 -1369 0.220 0.176 -3.475
C12 2355 -1224 -455 1.244 -0.300 -2.760
C13 228 -101 -13 1.310 -0.251 -1.373
H14 -18 10 8 -4.131 -0.237 2.087
H15 -3 3 -12 -0.827 -2.813 1.587
H16 -3 -11 11 -0.908 -2.010 0.029
H17 -1 -9 -10 0.316 -0.853 2.580
H18 8 -4 -3 1.206 -1.504 1.210
H19 -13 1 -9 -0.626 0.933 1.165
H20 2 -12 1 2.406 0.718 1.061
H21 0 -1 0 1.441 1.312 2.413
H22 21 16 -29 1.504 2.516 -0.122
H23 -52 -11 -607 -1.654 1.275 -0.900
H24 2245 -1020 2107 -1.607 1.109 -3.373
H25 142 -61 123 2.052 -0.745 -3.328
H26 -24 6 -30 2.174 -0.659 -0.868

CC(=O)O[C@@H]1C=C([SiH3])C1:

Energy above the relaxed shape: 1062 meV

atom Fx Fy Fz x y z
C1 -2061 846 -3258 1.934 -3.050 -0.281
C2 1671 -2407 2815 1.301 -1.862 0.408
O3 762 706 686 1.680 -1.517 1.497
O4 -2761 52 -2704 0.225 -1.398 -0.099
C5 1045 3371 1127 -0.510 -0.436 0.598
C6 -1327 -5603 -389 -1.578 0.354 -0.172
C7 1316 4185 247 -1.000 1.491 -0.137
Si8 -2467 -925 1238 -1.580 3.153 -0.731
C9 81 -1812 -2388 0.235 1.033 0.617
H10 -30 -574 547 2.184 -2.657 -1.300
H11 639 1042 528 1.214 -3.897 -0.486
H12 1129 -319 1085 2.820 -3.388 0.150
H13 -30 -704 -571 -0.732 -0.661 1.651
H14 -3 605 89 -2.453 -0.102 -0.638
H15 1154 98 227 -3.006 3.000 -1.321
H16 1353 798 -1563 -0.673 3.767 -1.567
H17 -39 85 214 -1.705 4.050 0.424
H18 157 707 1514 0.489 1.432 1.546
H19 -591 -149 557 1.135 1.040 -0.044

O=C(/C=C\O)Cc1ccc(C(F)(F)F)cc1:

Energy above the relaxed shape: 9903 meV

atom Fx Fy Fz x y z
O1 -682 -1579 -482 -1.335 -2.859 0.728
C2 328 2727 69 -0.298 -2.268 0.923
C3 -1590 3878 3131 1.015 -2.602 0.408
C4 -1526 -6313 -2843 1.310 -3.581 -0.319
O5 -4130 -183 719 0.380 -4.482 -0.667
C6 418 -1351 3187 -0.424 -0.905 1.692
C7 -28277 -24863 -2580 -0.076 0.386 0.911
C8 -1214 -1710 253 -1.257 0.401 0.014
C9 -3017 7770 -8003 -1.177 1.380 -0.799
C10 2814 -1378 -1107 -0.232 2.452 -0.809
C11 -2998 1965 6787 -0.025 3.550 -1.915
F12 2690 25 -1667 1.151 3.666 -2.299
F13 -578 -360 -1087 -0.907 3.723 -2.821
F14 290 -2386 -2064 -0.206 4.853 -0.976
C15 -230 1589 3149 0.866 2.202 -0.035
C16 21966 21195 -498 0.696 1.130 0.994
H17 1866 1836 836 1.795 -2.060 0.774
H18 1446 866 -99 2.196 -4.053 -0.659
H19 3988 35 -1358 -0.641 -4.273 -0.231
H20 2258 871 -1463 -1.508 -1.001 2.194
H21 -280 -101 -529 0.265 -0.976 2.578
H22 2087 105 1186 -2.212 -0.211 -0.160
H23 975 -2805 3168 -1.924 1.894 -1.828
H24 174 -738 -627 1.558 3.024 0.206
H25 3220 908 1925 1.340 0.749 1.687

COC[C@@H]1N[C@@H]1C(C)(C)C:

Energy above the relaxed shape: 247 meV

atom Fx Fy Fz x y z
C1 97 27 23 2.555 -1.932 -1.183
O2 -583 280 -776 1.525 -1.642 -0.268
C3 391 -3947 4512 0.244 -1.726 -0.937
C4 322 439 -921 -0.804 -1.533 0.161
N5 -183 -5 92 -1.999 -0.802 -0.300
C6 -24 -4 33 -1.151 -0.213 0.743
C7 4 16 17 -0.510 1.145 0.524
C8 11 -10 16 0.060 1.355 -0.875
C9 19 3 -8 -1.603 2.187 0.769
C10 -6 -6 5 0.603 1.309 1.557
H11 -3 -3 -3 2.481 -2.959 -1.552
H12 29 -7 -15 3.500 -1.806 -0.661
H13 41 -12 10 2.524 -1.252 -2.041
H14 0 952 -184 0.143 -2.799 -1.266
H15 -257 2280 -2597 0.138 -1.088 -1.705
H16 184 -53 -177 -0.973 -2.372 0.827
H17 -13 35 0 -2.838 -1.202 0.103
H18 -5 -3 -4 -1.542 -0.295 1.755
H19 3 2 -4 0.337 2.404 -0.993
H20 8 15 4 0.957 0.757 -1.028
H21 -23 -1 -16 -0.675 1.107 -1.639
H22 -5 2 -7 -2.407 2.075 0.042
H23 -3 0 -2 -1.197 3.195 0.681
H24 -6 -4 9 -2.028 2.081 1.769
H25 -2 -6 0 1.374 0.553 1.407
H26 6 1 -11 0.213 1.209 2.572
H27 -2 6 2 1.060 2.295 1.469